Reaction energies, computed (gas phase, 298.15 K, ±0.8 kcal/mol)

reaction: reaction enthalpy (kcal/mol); Gibbs energy of reaction (kcal/mol)
N#Cc1ccc2ccc(C=O)cc2n1 + C -> C=O + Cc1ccc2ccc(C#N)nc2c1: 11.0; 9.3
N#Cc1ccc2ccc(C=O)cc2n1 + O[N+](=O)[O-] -> N#Cc1ccc2cc([N+](=O)[O-])c(C=O)cc2n1 + O: -21.8; -20.4
N#Cc1ccc2ccc(C=O)cc2n1 + CO -> COC(O)c1ccc2ccc(C#N)nc2c1: -8.9; 3.8
N#Cc1ccc2ccc(C=O)cc2n1 + OO -> N#Cc1ccc2ccc(C(=O)O)cc2n1 + O: -86.8; -85.4
N#Cc1ccc2ccc(CN)nc2c1 + C -> CN + Cc1ccc2ccc(C#N)cc2n1: 4.3; 2.1
N#Cc1ccc2ccc(CN)nc2c1 + O -> NCc1ccc2ccc(C(N)=O)cc2n1: -18.2; -6.8
N#Cc1ccc2ccc(CN)nc2c1 + ClCl -> N#Cc1ccc2ccc(C(N)Cl)nc2c1 + Cl: -34.2; -33.0
N#Cc1ccc2ccc(CN)nc2c1 + ClCl -> N#Cc1cc2nc(CN)ccc2cc1Cl + Cl: -26.9; -26.0
N#Cc1ccc2ccc(CO)nc2c1 + ClCl -> N#Cc1cc2nc(CO)ccc2cc1Cl + Cl: -26.7; -26.2
N#Cc1ccc2ccc(CO)nc2c1 + O -> NC(=O)c1ccc2ccc(CO)nc2c1: -18.6; -7.1
N#Cc1ccc2ccc(CO)nc2c1 -> N#Cc1ccc2ccc(C=O)nc2c1 + [H][H]: 18.5; 9.9
N#Cc1ccc2ccc(CO)nc2c1 + ClCl -> N#Cc1cc(Cl)c2ccc(CO)nc2c1 + Cl: -28.0; -27.4
N#Cc1ccc2ccc(F)cc2n1 + ClCl -> N#Cc1ccc2cc(Cl)c(F)cc2n1 + Cl: -26.0; -25.5
N#Cc1ccc2ccc(F)cc2n1 + C -> C#N + Cc1ccc2ccc(F)cc2n1: 3.6; 2.6
N#Cc1ccc2ccc(F)cc2n1 + ClCl -> N#Cc1cc(Cl)c2ccc(F)cc2n1 + Cl: -28.2; -27.7
N#Cc1ccc2ccc(F)cc2n1 + O[N+](=O)[O-] -> N#Cc1ccc2c([N+](=O)[O-])cc(F)cc2n1 + O: -23.8; -22.4
N#Cc1ccc2ccc(N)cc2n1 + C -> C#N + Cc1ccc2ccc(N)cc2n1: 5.1; 4.0
N#Cc1ccc2ccc(N)cc2n1 + ClCl -> N#Cc1cc(Cl)c2ccc(N)cc2n1 + Cl: -28.8; -28.2
N#Cc1ccc2ccc(N)cc2n1 + O -> NC(=O)c1ccc2ccc(N)cc2n1: -24.1; -12.8
N#Cc1ccc2ccc(N)cc2n1 + ClCl -> N#Cc1ccc2cc(Cl)c(N)cc2n1 + Cl: -29.5; -28.9
N#Cc1ccc2ccc(O)cc2n1 + ClCl -> N#Cc1ccc2ccc(O)c(Cl)c2n1 + Cl: -28.5; -27.9
N#Cc1ccc2ccc(O)cc2n1 + ClCl -> N#Cc1nc2cc(O)ccc2cc1Cl + Cl: -26.3; -25.8
N#Cc1ccc2ccc(O)cc2n1 + O[N+](=O)[O-] -> N#Cc1ccc2c([N+](=O)[O-])cc(O)cc2n1 + O: -24.6; -23.3
N#Cc1ccc2ccc(O)cc2n1 + O -> NC(=O)c1ccc2ccc(O)cc2n1: -24.3; -13.0
N#Cc1ccc2ccc(O)nc2c1 + C -> C#N + Cc1ccc2ccc(O)nc2c1: 8.0; 7.1
N#Cc1ccc2ccc(O)nc2c1 + O -> NC(=O)c1ccc2ccc(O)nc2c1: -18.1; -6.7
N#Cc1ccc2ccc(O)nc2c1 + ClCl -> N#Cc1ccc2ccc(O)nc2c1Cl + Cl: -25.9; -25.3
N#Cc1ccc2ccc(O)nc2c1 + O[N+](=O)[O-] -> N#Cc1ccc2ccc(O)nc2c1[N+](=O)[O-] + O: -20.2; -19.2
N#Cc1ccc2ccc(S)cc2n1 + ClCl -> N#Cc1ccc2ccc(S)c(Cl)c2n1 + Cl: -27.2; -26.4
N#Cc1ccc2ccc(S)cc2n1 + O[N+](=O)[O-] -> N#Cc1cc([N+](=O)[O-])c2ccc(S)cc2n1 + O: -23.0; -21.6
N#Cc1ccc2ccc(S)cc2n1 + C -> C#N + Cc1ccc2ccc(S)cc2n1: 4.1; 3.0
N#Cc1ccc2ccc(S)cc2n1 + ClCl -> N#Cc1ccc2cc(Cl)c(S)cc2n1 + Cl: -28.1; -27.3
N#Cc1ccc2ccc(S)nc2c1 + O[N+](=O)[O-] -> N#Cc1cc2nc(S)ccc2cc1[N+](=O)[O-] + O: -23.3; -21.8
N#Cc1ccc2ccc(S)nc2c1 + ClCl -> N#Cc1cc(Cl)c2ccc(S)nc2c1 + Cl: -28.1; -27.6
N#Cc1ccc2ccc(S)nc2c1 + ClCl -> N#Cc1cc2nc(S)ccc2cc1Cl + Cl: -26.8; -26.3
N#Cc1ccc2ccc(S)nc2c1 + O -> NC(=O)c1ccc2ccc(S)nc2c1: -18.3; -7.0
N#Cc1ccc2ccccc2n1 + ClCl -> N#Cc1cc(Cl)c2ccccc2n1 + Cl: -28.4; -27.8
N#Cc1ccc2ccccc2n1 + O[N+](=O)[O-] -> N#Cc1cc([N+](=O)[O-])c2ccccc2n1 + O: -22.9; -21.6
N#Cc1ccc2ccccc2n1 + C -> C#N + Cc1ccc2ccccc2n1: 4.3; 3.3
N#Cc1ccc2ccccc2n1 + ClCl -> N#Cc1ccc2c(Cl)cccc2n1 + Cl: -28.6; -28.0
N#Cc1ccc2cccnc2c1 + O[N+](=O)[O-] -> N#Cc1ccc2c([N+](=O)[O-])ccnc2c1 + O: -23.7; -22.4
N#Cc1ccc2cccnc2c1 + C -> C#N + Cc1ccc2cccnc2c1: 7.8; 7.0
N#Cc1ccc2cccnc2c1 + O -> NC(=O)c1ccc2cccnc2c1: -18.4; -7.1
N#Cc1ccc2cccnc2c1 + O[N+](=O)[O-] -> N#Cc1cc2ncccc2cc1[N+](=O)[O-] + O: -23.1; -21.7
NC(=O)c1ccc2ccc(Br)cc2n1 + ClCl -> NC(=O)c1nc2cc(Br)ccc2cc1Cl + Cl: -21.7; -21.0
NC(=O)c1ccc2ccc(Br)cc2n1 + C -> Cc1ccc2ccc(Br)cc2n1 + NC=O: 10.3; 7.1
NC(=O)c1ccc2ccc(Br)cc2n1 + Cl -> NC(=O)c1ccc2ccc(Cl)cc2n1 + Br: 1.0; 1.0
NC(=O)c1ccc2ccc(Br)cc2n1 + O[N+](=O)[O-] -> NC(=O)c1cc([N+](=O)[O-])c2ccc(Br)cc2n1 + O: -23.7; -22.4